Distorted molecules: computed positions (Å) and forces (eV/Å, ±0.009); atoms in the order of the SMILES, hydrogens last

# CC(=O)NCC(=O)/C=C(/O)P(C)C

Energy above the relaxed shape: 0.571 eV

| atom | x (Å) | y (Å) | z (Å) | Fx (eV/Å) | Fy (eV/Å) | Fz (eV/Å) |
| --- | --- | --- | --- | --- | --- | --- |
| C1 | -0.715 | -1.846 | -4.691 | 0.016 | 0.066 | -0.073 |
| C2 | 0.379 | -1.807 | -3.653 | -0.148 | 0.088 | 0.035 |
| O3 | 1.466 | -2.331 | -3.830 | 0.027 | -0.087 | -0.015 |
| N4 | 0.083 | -1.145 | -2.510 | 1.055 | -0.883 | 0.668 |
| C5 | 1.089 | -1.129 | -1.416 | -2.886 | 8.416 | -3.337 |
| C6 | 0.453 | -0.220 | -0.317 | 0.393 | -1.144 | 0.260 |
| O7 | -0.688 | 0.219 | -0.394 | 0.337 | -0.036 | -0.320 |
| C8 | 1.313 | -0.024 | 0.833 | -0.062 | 0.181 | -0.009 |
| C9 | 0.987 | 0.805 | 1.850 | 0.063 | 0.039 | 0.054 |
| O10 | 1.918 | 0.958 | 2.821 | -0.015 | -0.034 | -0.039 |
| P11 | -0.563 | 1.807 | 1.908 | 0.005 | 0.037 | 0.006 |
| C12 | -0.329 | 2.603 | 3.560 | -0.002 | -0.009 | 0.017 |
| C13 | -1.774 | 0.524 | 2.422 | -0.005 | -0.004 | 0.003 |
| H14 | -0.381 | -1.293 | -5.566 | -0.006 | -0.011 | -0.015 |
| H15 | -0.872 | -2.879 | -4.989 | 0.002 | -0.004 | 0.006 |
| H16 | -1.652 | -1.422 | -4.337 | 0.002 | -0.001 | 0.003 |
| H17 | -0.802 | -0.689 | -2.364 | 0.098 | -0.033 | 0.200 |
| H18 | 1.372 | -1.987 | -1.090 | 1.693 | -5.546 | 1.938 |
| H19 | 1.954 | -0.508 | -1.813 | -0.571 | -1.058 | 0.603 |
| H20 | 2.273 | -0.524 | 0.858 | 0.006 | 0.006 | 0.002 |
| H21 | 1.571 | 1.525 | 3.514 | -0.010 | 0.027 | 0.037 |
| H22 | -0.177 | 1.904 | 4.387 | 0.002 | 0.005 | -0.004 |
| H23 | 0.476 | 3.339 | 3.535 | -0.007 | -0.002 | -0.006 |
| H24 | -1.247 | 3.152 | 3.769 | 0.007 | 0.002 | 0.000 |
| H25 | -1.994 | -0.118 | 1.576 | -0.004 | -0.015 | -0.005 |
| H26 | -1.411 | -0.070 | 3.260 | 0.001 | -0.002 | -0.003 |
| H27 | -2.689 | 1.036 | 2.721 | 0.005 | 0.001 | -0.008 |

Bond to hydrogen, length, relaxed length, force on H away from its neighbour:
C1–H14 1.088 1.088 0.005
C1–H15 1.087 1.087 0.002
C1–H16 1.088 1.088 -0.001
N4–H17 1.006 1.006 -0.072
C5–H18 0.960 1.093 6.111
C5–H19 1.136 1.093 -1.223
C8–H20 1.083 1.083 0.003
O10–H21 0.960 0.960 0.046
C12–H22 1.093 1.093 -0.006
C12–H23 1.091 1.091 -0.006
C12–H24 1.090 1.090 -0.005
C13–H25 1.085 1.085 0.014
C13–H26 1.089 1.089 -0.001
C13–H27 1.090 1.090 -0.006

# CN(CCF)C(=O)C[SiH3]

Energy above the relaxed shape: 7.743 eV

| atom | x (Å) | y (Å) | z (Å) | Fx (eV/Å) | Fy (eV/Å) | Fz (eV/Å) |
| --- | --- | --- | --- | --- | --- | --- |
| C1 | 0.767 | 1.104 | 1.343 | -1.470 | 9.771 | 5.073 |
| N2 | -0.352 | 0.657 | 0.789 | -0.123 | -10.216 | -7.326 |
| C3 | -1.524 | 1.213 | 0.217 | 1.015 | 2.457 | 8.850 |
| C4 | -1.514 | 1.950 | -0.926 | -4.996 | 11.620 | 5.700 |
| F5 | -0.555 | 3.054 | -0.798 | -0.443 | -0.433 | 0.337 |
| C6 | -0.048 | -0.548 | 0.008 | -3.672 | -0.686 | -3.901 |
| O7 | -0.911 | -0.997 | -0.905 | 3.076 | 1.941 | 3.835 |
| C8 | 1.203 | -1.360 | 0.142 | -4.534 | -1.575 | -7.836 |
| Si9 | 1.028 | -3.103 | -0.890 | 5.776 | 3.506 | -1.748 |
| H10 | 0.031 | 1.593 | 2.331 | 2.862 | -0.216 | -1.199 |
| H11 | 1.472 | 0.574 | 1.906 | 0.687 | -1.536 | -0.094 |
| H12 | 1.115 | 2.151 | 0.914 | 0.060 | -2.407 | 0.509 |
| H13 | -2.298 | 0.599 | 0.158 | -2.698 | -3.741 | -0.300 |
| H14 | -1.837 | 1.722 | 1.250 | -0.146 | 0.633 | -2.412 |
| H15 | -1.175 | 1.614 | -1.685 | 3.084 | -5.093 | -9.765 |
| H16 | -2.622 | 2.624 | -0.977 | 3.042 | -2.516 | -0.402 |
| H17 | 2.087 | -0.944 | -0.082 | 2.950 | 2.170 | -1.886 |
| H18 | 1.365 | -1.480 | 1.035 | 1.273 | -2.127 | 9.832 |
| H19 | 1.123 | -2.772 | -2.455 | -0.346 | -0.425 | 1.829 |
| H20 | 0.018 | -3.838 | -0.490 | -3.292 | -2.289 | 1.168 |
| H21 | 2.479 | -3.939 | -0.602 | -2.108 | 1.161 | -0.265 |

Bond to hydrogen, length, relaxed length, force on H away from its neighbour:
C1–H10 1.326 1.089 -2.563
C1–H11 1.046 1.085 1.190
C1–H12 1.184 1.090 -2.296
C3–H13 0.990 1.088 4.449
C3–H14 1.193 1.090 -1.780
C4–H15 0.897 1.088 11.341
C4–H16 1.298 1.089 -3.888
C8–H17 1.002 1.093 3.924
C8–H18 0.915 1.092 10.095
Si9–H19 1.602 1.471 -1.895
Si9–H20 1.312 1.471 4.174
Si9–H21 1.699 1.480 -2.416

# C#CC/C(Cc1ccc(F)cc1)=N/O

Energy above the relaxed shape: 3.074 eV

| atom | x (Å) | y (Å) | z (Å) | Fx (eV/Å) | Fy (eV/Å) | Fz (eV/Å) |
| --- | --- | --- | --- | --- | --- | --- |
| C1 | -2.073 | -1.359 | -3.030 | 1.166 | -0.794 | 0.159 |
| C2 | -1.742 | -0.405 | -2.309 | -1.202 | -4.196 | -3.285 |
| C3 | -1.424 | 0.736 | -1.580 | -1.360 | 2.258 | 3.724 |
| C4 | 0.005 | 1.108 | -1.506 | 0.160 | -6.547 | 3.161 |
| C5 | 0.841 | -0.052 | -0.884 | 1.754 | -1.314 | -4.327 |
| C6 | 0.655 | -0.421 | 0.500 | -0.418 | 1.698 | 1.897 |
| C7 | 1.176 | 0.492 | 1.478 | -1.057 | -0.384 | 0.710 |
| C8 | 0.914 | 0.459 | 2.803 | -3.064 | -5.572 | 1.446 |
| C9 | 0.079 | -0.859 | 3.196 | 3.770 | 5.883 | -1.208 |
| F10 | -0.122 | -0.978 | 4.453 | -0.596 | -0.628 | 2.775 |
| C11 | -0.335 | -1.704 | 2.296 | -2.509 | -2.366 | -1.439 |
| C12 | -0.184 | -1.396 | 0.920 | 0.746 | -2.557 | -0.483 |
| N13 | 0.435 | 2.196 | -1.806 | -0.483 | 4.876 | -2.069 |
| O14 | 1.761 | 2.411 | -1.682 | 0.581 | -6.603 | 1.968 |
| H15 | -2.080 | -2.379 | -3.624 | -0.239 | 2.942 | 1.636 |
| H16 | -1.873 | 0.576 | -0.433 | 1.257 | 0.585 | -2.725 |
| H17 | -1.883 | 1.612 | -1.994 | -0.878 | 0.424 | -0.139 |
| H18 | 1.913 | 0.162 | -1.166 | -0.920 | -0.132 | 0.752 |
| H19 | 0.636 | -1.013 | -1.517 | 0.021 | 1.725 | 0.846 |
| H20 | 1.612 | 1.344 | 1.128 | 1.599 | 2.059 | -1.182 |
| H21 | 1.120 | 0.996 | 3.720 | 0.505 | 0.697 | -0.716 |
| H22 | -0.980 | -2.564 | 2.608 | 0.814 | 0.775 | -0.344 |
| H23 | -0.465 | -2.208 | 0.215 | -0.255 | 0.968 | 0.320 |
| H24 | 1.898 | 3.250 | -1.862 | 0.606 | 6.204 | -1.478 |

Bond to hydrogen, length, relaxed length, force on H away from its neighbour:
C1–H15 1.180 1.061 -3.364
C3–H16 1.242 1.092 -3.046
C3–H17 1.072 1.090 0.776
C5–H18 1.129 1.086 -1.086
C5–H19 1.169 1.090 -1.880
C7–H20 1.019 1.083 2.812
C8–H21 1.082 1.080 -0.165
C11–H22 1.119 1.080 -1.160
C12–H23 1.111 1.082 -0.846
O14–H24 0.869 0.959 6.392

# N#C/C=C/C=C\C=C\c1ccc(F)cc1

Energy above the relaxed shape: 1.925 eV

| atom | x (Å) | y (Å) | z (Å) | Fx (eV/Å) | Fy (eV/Å) | Fz (eV/Å) |
| --- | --- | --- | --- | --- | --- | --- |
| N1 | -3.473 | -2.043 | 4.971 | 5.777 | 6.535 | -1.255 |
| C2 | -2.645 | -1.095 | 4.779 | -5.244 | -5.874 | 1.076 |
| C3 | -1.742 | 0.014 | 4.488 | -2.414 | -2.629 | 0.728 |
| C4 | -1.217 | 0.119 | 3.298 | 1.749 | 0.392 | -2.610 |
| C5 | -0.298 | 1.209 | 2.991 | -1.446 | -0.654 | 2.570 |
| C6 | 0.371 | 1.442 | 1.907 | -0.584 | -2.105 | -5.060 |
| C7 | 0.167 | 0.610 | 0.595 | 1.103 | 1.753 | 2.815 |
| C8 | 0.832 | 0.937 | -0.501 | 0.698 | -0.544 | -2.146 |
| C9 | 0.794 | 0.089 | -1.813 | 3.628 | 6.949 | 1.948 |
| C10 | 1.542 | 0.675 | -2.876 | 0.611 | 0.315 | 0.325 |
| C11 | 1.567 | 0.067 | -4.110 | -1.483 | -1.494 | 2.806 |
| C12 | 0.912 | -1.136 | -4.222 | -1.547 | -1.229 | -0.095 |
| F13 | 0.883 | -1.793 | -5.412 | 0.262 | 0.437 | 0.393 |
| C14 | 0.157 | -1.680 | -3.193 | -0.526 | -1.145 | 0.004 |
| C15 | 0.151 | -1.024 | -1.950 | -2.468 | -3.754 | -0.874 |
| H16 | -1.674 | 0.715 | 5.243 | 0.493 | 1.386 | 1.333 |
| H17 | -1.368 | -0.620 | 2.519 | -0.252 | -0.097 | 0.302 |
| H18 | -0.179 | 1.829 | 3.843 | 0.372 | 0.832 | 0.570 |
| H19 | 0.985 | 2.274 | 1.730 | 0.815 | 1.009 | 0.287 |
| H20 | -0.393 | -0.286 | 0.631 | -0.657 | -0.636 | 0.132 |
| H21 | 1.486 | 1.847 | -0.507 | -0.680 | -0.946 | -0.137 |
| H22 | 2.209 | 1.558 | -2.724 | -1.022 | -0.703 | 0.053 |
| H23 | 2.062 | 0.389 | -4.906 | 2.136 | 1.625 | -3.045 |
| H24 | -0.441 | -2.617 | -3.350 | 0.841 | 1.083 | 0.083 |
| H25 | -0.422 | -1.367 | -1.102 | -0.161 | -0.506 | -0.206 |

Bond to hydrogen, length, relaxed length, force on H away from its neighbour:
C3–H16 1.032 1.081 1.948
C4–H17 1.084 1.081 -0.116
C5–H18 1.060 1.083 0.986
C6–H19 1.049 1.085 1.229
C7–H20 1.057 1.082 0.892
C8–H21 1.121 1.086 -1.164
C10–H22 1.117 1.082 -1.159
C11–H23 0.991 1.079 4.040
C14–H24 1.123 1.079 -1.364
C15–H25 1.079 1.081 0.084

# C[S@@](=O)/C(=C\N)C1CC1

Energy above the relaxed shape: 1.603 eV

| atom | x (Å) | y (Å) | z (Å) | Fx (eV/Å) | Fy (eV/Å) | Fz (eV/Å) |
| --- | --- | --- | --- | --- | --- | --- |
| C1 | 2.337 | 0.547 | -1.082 | -1.580 | -2.129 | -0.481 |
| S2 | 0.943 | 1.432 | -0.356 | 1.404 | -3.161 | 3.594 |
| O3 | 0.458 | 2.263 | -1.379 | -1.752 | 3.436 | -3.661 |
| C4 | -0.199 | 0.035 | -0.161 | 5.310 | 0.643 | 5.799 |
| C5 | -0.999 | -0.336 | -1.041 | -4.715 | -0.141 | -6.144 |
| N6 | -1.102 | 0.247 | -2.323 | -1.720 | -0.389 | -1.190 |
| C7 | -0.035 | -0.709 | 1.162 | 1.832 | -1.108 | -3.682 |
| C8 | -1.229 | -1.149 | 1.918 | -3.016 | 0.178 | -2.141 |
| C9 | -0.438 | -0.063 | 2.332 | 2.484 | 4.644 | 6.912 |
| H10 | 2.674 | -0.210 | -0.372 | 0.021 | 0.038 | 0.041 |
| H11 | 3.115 | 1.235 | -1.261 | 0.768 | 0.850 | -0.401 |
| H12 | 1.957 | 0.007 | -2.010 | 0.624 | 0.904 | 1.014 |
| H13 | -1.753 | -1.099 | -0.900 | 0.239 | -0.210 | 0.235 |
| H14 | -0.713 | 1.153 | -2.549 | 0.496 | -0.189 | 0.865 |
| H15 | -2.038 | 0.231 | -2.780 | 1.114 | -0.529 | 0.932 |
| H16 | 0.819 | -1.409 | 1.281 | -0.487 | 0.670 | -0.473 |
| H17 | -1.170 | -2.051 | 2.397 | -0.075 | -1.967 | 1.116 |
| H18 | -2.195 | -0.853 | 1.496 | 0.316 | -0.548 | 0.127 |
| H19 | -0.823 | 1.007 | 2.305 | 0.462 | -1.638 | -0.065 |
| H20 | 0.251 | -0.244 | 3.316 | -1.726 | 0.647 | -2.399 |

Bond to hydrogen, length, relaxed length, force on H away from its neighbour:
C1–H10 1.091 1.089 0.007
C1–H11 1.054 1.087 1.190
C1–H12 1.139 1.088 -1.463
C5–H13 1.082 1.084 0.012
N6–H14 1.012 1.014 -0.172
N6–H15 1.042 1.004 -1.402
C7–H16 1.111 1.085 -0.847
C8–H17 1.023 1.079 2.253
C8–H18 1.095 1.079 -0.476
C9–H19 1.137 1.079 -1.696
C9–H20 1.215 1.078 -3.019

# CC(C)(C)c1ccncn1

Energy above the relaxed shape: 1.482 eV

| atom | x (Å) | y (Å) | z (Å) | Fx (eV/Å) | Fy (eV/Å) | Fz (eV/Å) |
| --- | --- | --- | --- | --- | --- | --- |
| C1 | 1.778 | 1.101 | 0.370 | -4.328 | 1.486 | -0.581 |
| C2 | 0.465 | 0.314 | 0.675 | -0.274 | 2.041 | 0.715 |
| C3 | -0.570 | 1.313 | 1.460 | 5.227 | -0.080 | -2.621 |
| C4 | 0.790 | -0.807 | 1.590 | 2.121 | -1.008 | 1.336 |
| C5 | -0.209 | -0.187 | -0.558 | 0.005 | 0.116 | -1.899 |
| C6 | -1.416 | -0.929 | -0.520 | 4.236 | 2.464 | 0.471 |
| C7 | -1.831 | -1.352 | -1.721 | -4.837 | -2.821 | -0.362 |
| N8 | -1.419 | -1.169 | -2.940 | 3.637 | 2.860 | -0.103 |
| C9 | -0.268 | -0.332 | -2.870 | 0.014 | -1.550 | -0.998 |
| N10 | 0.394 | 0.110 | -1.801 | -1.967 | -0.717 | 1.627 |
| H11 | 1.507 | 1.953 | -0.279 | 0.253 | -0.303 | 0.259 |
| H12 | 2.155 | 1.479 | 1.255 | 0.904 | 0.595 | 1.804 |
| H13 | 2.439 | 0.537 | -0.140 | 2.271 | -1.945 | -1.516 |
| H14 | -0.772 | 2.074 | 0.756 | -0.460 | 1.122 | -0.381 |
| H15 | -1.371 | 0.808 | 1.718 | -4.022 | -2.342 | 1.254 |
| H16 | -0.038 | 1.654 | 2.313 | 0.300 | 0.558 | 0.709 |
| H17 | -0.023 | -1.423 | 1.880 | -1.211 | -0.246 | 0.406 |
| H18 | 1.458 | -1.554 | 1.108 | 0.031 | 0.657 | 0.227 |
| H19 | 1.296 | -0.437 | 2.549 | -0.636 | -0.475 | -1.345 |
| H20 | -1.814 | -1.150 | 0.423 | -0.955 | -0.497 | 0.780 |
| H21 | -2.768 | -1.947 | -1.660 | 0.544 | 0.114 | -0.254 |
| H22 | 0.285 | -0.151 | -3.813 | -0.856 | -0.030 | 0.472 |

Bond to hydrogen, length, relaxed length, force on H away from its neighbour:
C1–H11 1.105 1.088 -0.448
C1–H12 1.034 1.091 2.092
C1–H13 1.008 1.088 3.346
C3–H14 1.056 1.090 1.150
C3–H15 0.981 1.090 4.817
C3–H16 1.062 1.090 0.899
C4–H17 1.060 1.089 1.182
C4–H18 1.112 1.090 -0.521
C4–H19 1.146 1.091 -1.560
C6–H20 1.047 1.079 1.170
C7–H21 1.112 1.082 -0.533
C9–H22 1.108 1.083 -0.834